Computed bonds broken and formed (gas phase, 298.15 K, bond dissociation enthalpies in kJ/mol, machine-learned potential, ±2 kJ/mol):

O=COCc1ccc([N+](=O)[O-])cc1 + hydrogen chloride (Cl) → O=CCl + O=[N+]([O-])c1ccc(CO)cc1; broken C-O in O=COCc1ccc([N+](=O)[O-])cc1 416.2, Cl-H in hydrogen chloride (Cl) 431.1; formed C-Cl in O=CCl 347.1, O-H in O=[N+]([O-])c1ccc(CO)cc1 440.3; ΔH 847.3 - 787.4 = 59.9 kJ/mol